Computed positions (Å), relaxed molecules. Atoms in the order of the SMILES, hydrogens last

19
C8H5F3O2S
O 0.089 2.020 -1.463
C -0.297 1.128 -0.738
C -0.775 1.432 0.684
C 0.105 0.834 1.754
O -0.231 -0.043 2.504
C 1.533 1.414 1.859
F 1.488 2.746 1.946
F 2.221 1.097 0.759
F 2.176 0.945 2.910
C -0.342 -0.268 -1.174
C -0.794 -1.378 -0.495
C -0.666 -2.562 -1.257
C -0.123 -2.321 -2.492
S 0.235 -0.673 -2.742
H -0.780 2.516 0.779
H -1.776 1.035 0.836
H -1.190 -1.345 0.509
H -0.959 -3.541 -0.914
H 0.085 -3.038 -3.268

Bonds of each atom but hydrogen, with their lengths:
O1: C2 1.213
C2: O1 1.213, C3 1.531, C10 1.463
C3: C2 1.531, C4 1.509, H15 1.088, H16 1.088
C4: C3 1.509, O5 1.202, C6 1.545
O5: C4 1.202
C6: C4 1.545, F7 1.336, F8 1.336, F9 1.318
F7: C6 1.336
F8: C6 1.336
F9: C6 1.318
C10: C2 1.463, C11 1.377, S14 1.719
C11: C10 1.377, C12 1.414, H17 1.080
C12: C11 1.414, C13 1.370, H18 1.078
C13: C12 1.370, S14 1.705, H19 1.077
S14: C10 1.719, C13 1.705

Double bonds: O1=C2, C4=O5
Aromatic bonds: C10:C11, C10:S14, C11:C12, C12:C13, C13:S14

SMILES: O=C(CC(=O)C(F)(F)F)c1cccs1

---

12
C2H7BrOSi
O 0.051 2.290 0.716
C 0.440 0.939 0.637
C -0.505 0.087 -0.188
Si -0.059 -1.741 -0.249
Br -0.495 0.746 -2.041
H 0.032 2.637 -0.180
H 1.458 0.840 0.251
H 0.427 0.562 1.662
H -1.529 0.243 0.147
H 1.307 -1.875 -0.785
H -1.023 -2.455 -1.099
H -0.105 -2.275 1.129

Bonds of each atom but hydrogen, with their lengths:
O1: C2 1.408, H6 0.961
C2: O1 1.408, C3 1.516, H7 1.093, H8 1.092
C3: C2 1.516, Si4 1.883, Br5 1.967, H9 1.089
Si4: C3 1.883, H10 1.474, H11 1.470, H12 1.479
Br5: C3 1.967

SMILES: OC[C@H]([SiH3])Br